# Isomers, computed (gas phase, 298.15 K)

## C16H23NO (±0.8 kcal/mol)

| isomer | enthalpy above the lowest of these (kcal/mol) |
| --- | --- |
| C=CCNC(=O)[C@H](CC(C)(C)C)c1ccccc1 | 0.0 |
| c1ccc(CO[C@H]2CCC[C@@H]3CCCN[C@H]32)cc1 | 4.6 |
| CC[C@H](CC1CC1)C(=O)NCCc1ccccc1 | 6.5 |
| c1ccc(O[C@]23CCCC[C@@H]2CNCCC3)cc1 | 10.2 |

## C11H24NOPSSi (±0.3 kcal/mol)

| isomer | enthalpy above the lowest of these (kcal/mol) |
| --- | --- |
| CSC[P@](C)[C@H]1[C@H](C(N)=O)[C@]1(C)[Si](C)(C)C | 0.0 |
| CSC[P@](C)[C@H]1[C@H](C(N)=O)[C@@]1(C)[Si](C)(C)C | 0.2 |
| CSC[P@](C)[C@H]1[C@@H](C(N)=O)[C@@]1(C)[Si](C)(C)C | 2.0 |
| CSC[P@](C)[C@@H]1[C@H](C(N)=O)[C@@]1(C)[Si](C)(C)C | 2.3 |

## C4H6F4O3 (±0.2 kcal/mol)

| isomer | enthalpy above the lowest of these (kcal/mol) |
| --- | --- |
| O[C@@H](CF)[C@H](O)OC(F)(F)F | 0.0 |
| O[C@H](CF)[C@H](O)OC(F)(F)F | 0.3 |